Molecules in contact, computed (isolated molecules, best geometry found, against the relaxed molecules far apart, from a machine-learned potential, ±0.4 kJ/mol)

pair                                                interaction energy (kJ/mol)  closest contact
C=O (formaldehyde) with S=C=S (carbon disulfide)    -8                           H···S 3.14 Å
Clc1ccccc1 (chlorobenzene) with C=CC=O (acrolein)   -17                          H···H 3.00 Å
CSC(=O)CF with c1ccccc1 (benzene)                   -20                          H···C 2.77 Å
O=NCCBr with O=c1cccc[nH]1 (2-pyridone)             -32                          H···O 2.11 Å
[Cl-] (chloride) with CS(C)=O (dimethyl sulfoxide)  -80                          Cl···H 2.46 Å
c1cc[nH+]cc1 (pyridinium) with CC(N)=O (acetamide)  -111                         H···O 1.59 Å